# Calculated bond lengths and angles (isolated molecules, atoms numbered as in the SMILES, hydrogens last)

## C=CC[C@H]1O[C@H]1CO

bond: length (Å)
- C1=C2: 1.332
- C2-C3: 1.498
- C3-C4: 1.507
- C4-O5: 1.431
- O5-C6: 1.439
- C6-C7: 1.497
- C7-O8: 1.416
- C6-C4: 1.465
- C1-H9: 1.082
- C1-H10: 1.080
- C2-H11: 1.085
- C3-H12: 1.090
- C3-H13: 1.091
- C4-H14: 1.086
- C6-H15: 1.085
- C7-H16: 1.091
- C7-H17: 1.089
- O8-H18: 0.961

angle: value (degrees)
- C1-C2-C3: 124.5
- C2-C3-C4: 110.8
- C3-C4-O5: 117.8
- C3-C4-C6: 124.2
- O5-C4-C6: 59.6
- C4-O5-C6: 61.4
- O5-C6-C7: 115.1
- O5-C6-C4: 59.0
- C7-C6-C4: 124.0
- C6-C7-O8: 110.8

## C=CC[C@H]1O[C@H]1COC

bond: length (Å)
- C1=C2: 1.332
- C2-C3: 1.499
- C3-C4: 1.505
- C4-O5: 1.433
- O5-C6: 1.431
- C6-C7: 1.498
- C7-O8: 1.410
- O8-C9: 1.410
- C6-C4: 1.463
- C1-H10: 1.080
- C1-H11: 1.082
- C2-H12: 1.085
- C3-H13: 1.090
- C3-H14: 1.091
- C4-H15: 1.085
- C6-H16: 1.084
- C7-H17: 1.097
- C7-H18: 1.094
- C9-H19: 1.094
- C9-H20: 1.086
- C9-H21: 1.094

angle: value (degrees)
- C1-C2-C3: 124.1
- C2-C3-C4: 110.5
- C3-C4-O5: 118.0
- C3-C4-C6: 123.6
- O5-C4-C6: 59.2
- C4-O5-C6: 61.4
- O5-C6-C7: 115.7
- O5-C6-C4: 59.4
- C7-C6-C4: 122.7
- C6-C7-O8: 108.0
- C7-O8-C9: 111.3

## C=CC[C@H]1O[C@@H]1COC

bond: length (Å)
- C1=C2: 1.332
- C2-C3: 1.498
- C3-C4: 1.504
- C4-O5: 1.432
- O5-C6: 1.437
- C6-C7: 1.500
- C7-O8: 1.408
- O8-C9: 1.416
- C6-C4: 1.461
- C1-H10: 1.082
- C1-H11: 1.080
- C2-H12: 1.084
- C3-H13: 1.092
- C3-H14: 1.092
- C4-H15: 1.087
- C6-H16: 1.086
- C7-H17: 1.097
- C7-H18: 1.090
- C9-H19: 1.091
- C9-H20: 1.094
- C9-H21: 1.086

angle: value (degrees)
- C1-C2-C3: 124.2
- C2-C3-C4: 111.1
- C3-C4-O5: 115.8
- C3-C4-C6: 122.2
- O5-C4-C6: 59.6
- C4-O5-C6: 61.2
- O5-C6-C7: 116.5
- O5-C6-C4: 59.2
- C7-C6-C4: 121.2
- C6-C7-O8: 113.2
- C7-O8-C9: 112.6

## C=CC[C@H]1O[C@H]1F

bond: length (Å)
- C1=C2: 1.331
- C2-C3: 1.499
- C3-C4: 1.503
- C4-O5: 1.457
- O5-C6: 1.382
- C6-F7: 1.357
- C6-C4: 1.453
- C1-H8: 1.082
- C1-H9: 1.080
- C2-H10: 1.084
- C3-H11: 1.090
- C3-H12: 1.089
- C4-H13: 1.084
- C6-H14: 1.081

angle: value (degrees)
- C1-C2-C3: 124.2
- C2-C3-C4: 110.3
- C3-C4-O5: 116.9
- C3-C4-C6: 121.1
- O5-C4-C6: 56.7
- C4-O5-C6: 61.5
- O5-C6-F7: 115.3
- O5-C6-C4: 61.8
- F7-C6-C4: 118.6

## C=CC[C@H]1O[C@@H]1OC

bond: length (Å)
- C1=C2: 1.332
- C2-C3: 1.498
- C3-C4: 1.503
- C4-O5: 1.448
- O5-C6: 1.421
- C6-O7: 1.367
- O7-C8: 1.421
- C6-C4: 1.450
- C1-H9: 1.080
- C1-H10: 1.082
- C2-H11: 1.084
- C3-H12: 1.092
- C3-H13: 1.092
- C4-H14: 1.085
- C6-H15: 1.088
- C8-H16: 1.085
- C8-H17: 1.090
- C8-H18: 1.093

angle: value (degrees)
- C1-C2-C3: 124.1
- C2-C3-C4: 111.4
- C3-C4-O5: 115.8
- C3-C4-C6: 122.8
- O5-C4-C6: 58.7
- C4-O5-C6: 60.7
- O5-C6-O7: 117.0
- O5-C6-C4: 60.5
- O7-C6-C4: 118.7
- C6-O7-C8: 111.7

## C=CC[C@H]1O[C@H]1OC(C)=O

bond: length (Å)
- C1=C2: 1.332
- C2-C3: 1.499
- C3-C4: 1.504
- C4-O5: 1.447
- O5-C6: 1.401
- C6-O7: 1.399
- O7-C8: 1.364
- C8-C9: 1.496
- C8=O10: 1.199
- C6-C4: 1.453
- C1-H11: 1.080
- C1-H12: 1.082
- C2-H13: 1.085
- C3-H14: 1.089
- C3-H15: 1.090
- C4-H16: 1.085
- C6-H17: 1.080
- C9-H18: 1.084
- C9-H19: 1.087
- C9-H20: 1.089

angle: value (degrees)
- C1-C2-C3: 124.3
- C2-C3-C4: 110.4
- C3-C4-O5: 117.3
- C3-C4-C6: 121.8
- O5-C4-C6: 57.8
- C4-O5-C6: 61.3
- O5-C6-O7: 115.8
- O5-C6-C4: 60.9
- O7-C6-C4: 116.6
- C6-O7-C8: 114.8
- O7-C8-C9: 110.5
- O7-C8-O10: 123.2
- C9-C8-O10: 126.3